Binding of pairs of molecules, calculated (gas phase, best geometry found, against the relaxed molecules far apart, ±0.004 eV)

| pair | energy gained on contact (eV) | closest contact |
| --- | --- | --- |
| NCC(=O)NO with CSC (dimethyl sulfide) | 0.307 | O···H 2.44 Å |
| NC(N)=[NH2+] (guanidinium) with CSSC (dimethyl disulfide) | 0.758 | H···S 2.38 Å |
| N#CC[SiH3] with CBr (bromomethane) | 0.198 | N···H 2.43 Å |
| O=CCCC[SiH3] with Cc1ccccc1 (toluene) | 0.226 | H···H 2.63 Å |

21
NCC(=O)NO and CSC, energy gained on contact 0.307 eV
N 1.3923 -0.0202 -2.0138
C 1.8453 -0.3598 -0.6697
C 1.3370 0.6356 0.3452
O 1.2647 0.4159 1.5542
N 1.0107 1.8359 -0.1467
O 0.4379 2.7394 0.7360
H 0.4699 -0.4136 -2.1567
H 2.0079 -0.4168 -2.7076
H 1.5348 -1.3454 -0.3190
H 2.9340 -0.3241 -0.6330
H 0.8103 1.9863 -1.1202
H 0.5620 2.2634 1.5798
C -1.1609 -1.9480 1.0375
S -1.6422 -1.1542 -0.5059
C -2.2988 0.3827 0.1624
H -0.4087 -1.3560 1.5559
H -0.7474 -2.9219 0.7847
H -2.0340 -2.0912 1.6709
H -2.6306 0.9888 -0.6772
H -3.1494 0.1777 0.8091
H -1.5345 0.9256 0.7140

20
NC(N)=[NH2+] and CSSC, energy gained on contact 0.758 eV
N -1.8935 0.5051 0.9763
C -2.2800 -0.7495 0.8020
N -1.4677 -1.6171 0.2166
N -3.4848 -1.1399 1.2160
H -2.5376 1.1934 1.3195
H -0.9324 0.7832 0.7970
H -1.7111 -2.5889 0.1688
H -0.6155 -1.3067 -0.2420
H -3.8396 -2.0496 0.9884
H -4.0598 -0.5377 1.7747
C 2.7488 -0.9871 -1.4698
S 1.1664 -0.1260 -1.3109
S 1.4047 0.9526 0.4040
C 2.0000 2.5507 -0.1982
H 2.6585 -1.6196 -2.3511
H 3.5460 -0.2664 -1.6226
H 2.9403 -1.5943 -0.5913
H 2.0804 3.1895 0.6797
H 2.9801 2.4329 -0.6499
H 1.2968 2.9751 -0.9071

14
N#CC[SiH3] and CBr, energy gained on contact 0.198 eV
N -1.7944 -0.5379 -0.9948
C -1.3092 0.4062 -0.5337
C -0.6483 1.5797 0.0102
Si 0.9686 1.9437 -0.9017
H -0.4350 1.4004 1.0638
H -1.3167 2.4375 -0.0647
H 1.6059 3.0964 -0.2413
H 0.6631 2.2729 -2.3040
H 1.8424 0.7630 -0.8334
C 0.0105 -2.8173 0.8510
Br 0.7426 -1.3714 1.9180
H 0.8469 -3.3386 0.4038
H -0.6349 -2.3728 0.1040
H -0.5415 -3.4619 1.5228